Reaction energies (calculated, gas phase, 298.15 K, ±2 kJ/mol)

reaction: type | heat of reaction (kJ/mol) | ΔG (kJ/mol)
CC(C)(C)C(C)(C)C + methane, C = ethane, CC + CC(C)C(C)(C)C: exchange of groups with methane | 11 | -2